Reaction thermochemistry, calculated (isolated molecules, 298.15 K, from a machine-learned potential, ±0.6 kcal/mol)

reaction                                     type                                                 reaction enthalpy (kcal/mol)  Gibbs energy of reaction (kcal/mol)
C1CCC2CSC2CC1 + ClCl = ClC12CCCCCC1SC2 + Cl  chlorination of a saturated carbon                   -33.2                         -32.2
C1CCC2CSC2CC1 + ClCl = ClC1CCCC2CSC2C1 + Cl  chlorination of a saturated carbon                   -31.3                         -30.5
C1CCC2CSC2CC1 + OO = O=S1CC2CCCCCC21 + O     oxidation of the sulfur atom with hydrogen peroxide  -53.2                         -51.9
C1CCC2NC2CC1 + ClCl = ClC1CCC2NC2CC1 + Cl    chlorination of a saturated carbon                   -32.8                         -32.1
C1CCC2NC2CC1 + ClCl = ClC1CCCC2NC2C1 + Cl    chlorination of a saturated carbon                   -32.1                         -31.6
C1CCC2NC2SC1 + OO = O=S1CCCCC2NC21 + O       oxidation of the sulfur atom with hydrogen peroxide  -52.2                         -50.5
C1CCC2NC2SC1 + ClCl = ClC1CCCC2NC2S1 + Cl    chlorination of a saturated carbon                   -27.6                         -27.2
C1CCC2NC2SC1 + ClCl = ClC1CCSC2NC2C1 + Cl    chlorination of a saturated carbon                   -31.7                         -31.0
C1CCC2NCCC2C1 + ClCl = ClC12CCCCC1NCC2 + Cl  chlorination of a saturated carbon                   -34.4                         -33.2
C1CCC2NCCC2C1 + ClCl = ClC12CCCCC1CCN2 + Cl  chlorination of a saturated carbon                   -40.1                         -39.1
C1CCC2NNCC2C1 + ClCl = ClC1NNC2CCCCC12 + Cl  chlorination of a saturated carbon                   -31.6                         -30.8
C1CCC2NNCC2C1 + ClCl = ClC12CCCCC1NNC2 + Cl  chlorination of a saturated carbon                   -34.7                         -33.2